# Reaction thermochemistry, computed (isolated molecules, 298.15 K, ±2 kJ/mol)

reaction: reaction enthalpy (kJ/mol)
O=P(O)(O)OC=CC1CC1 + hydrogen ([H][H]) -> O=P(O)(O)OCCC1CC1: -117.8
O=P(O)(O)OC=CC1CC1 + 1,3-butadiene (C=CC=C) -> O=P(O)(O)OC1CC=CCC1C1CC1: -176.4
O=P(O)(O)OC=CCCO + water (O) -> O=P(O)(O)OC(O)CCCO: -63.1
O=P(O)(O)OC=CCCO + hydrogen chloride (Cl) -> O=P(O)(O)OCC(Cl)CCO: -55.2
O=P(O)(O)OC=CCl + hydrogen chloride (Cl) -> O=P(O)(O)OCC(Cl)Cl: -58.0
O=P(O)(O)OC=CCl + hydrogen ([H][H]) -> O=P(O)(O)OCCCl: -132.9
O=P(O)(O)OC=CO + hydrogen bromide (Br) -> O=P(O)(O)OC(Br)CO: -55.3
O=P(O)(O)OC=CO + hydrogen chloride (Cl) -> O=P(O)(O)OCC(O)Cl: -62.3